Conformers, computed (gas phase, atoms numbered as in the SMILES, hydrogens last, ±0.1 kcal/mol)

**C=CCC[C@H](C=C)c1ccco1**

| conformer | shape | energy above the lowest (kcal/mol) |
| --- | --- | --- |
| 1 | C1-C2-C3-C4 -117°; C2-C3-C4-C5 64°; C3-C4-C5-C6 -175°; C4-C5-C6-C7 -127°; C4-C5-C8-C9 -129° | 0.00 |
| 2 | C1-C2-C3-C4 111°; C2-C3-C4-C5 60°; C3-C4-C5-C6 177°; C4-C5-C6-C7 113°; C4-C5-C8-C9 -123° | 0.81 |
| 3 | C1-C2-C3-C4 1°; C2-C3-C4-C5 179°; C3-C4-C5-C6 -178°; C4-C5-C6-C7 114°; C4-C5-C8-C9 -124° | 0.89 |
| 4 | C1-C2-C3-C4 -115°; C2-C3-C4-C5 68°; C3-C4-C5-C6 -174°; C4-C5-C6-C7 -5°; C4-C5-C8-C9 87° | 1.04 |
| 5 | C1-C2-C3-C4 117°; C2-C3-C4-C5 180°; C3-C4-C5-C6 -64°; C4-C5-C6-C7 116°; C4-C5-C8-C9 -120° | 1.04 |

**C=CCC[C@H](F)C=C**

| conformer | shape | energy above the lowest (kcal/mol) |
| --- | --- | --- |
| 1 | C1-C2-C3-C4 -121°; C2-C3-C4-C5 65°; C3-C4-C5-F6 -175°; C4-C5-C7-C8 -118° | 0.00 |
| 2 | C1-C2-C3-C4 -117°; C2-C3-C4-C5 -178°; C3-C4-C5-F6 -61°; C4-C5-C7-C8 117° | 0.20 |
| 3 | C1-C2-C3-C4 -118°; C2-C3-C4-C5 -177°; C3-C4-C5-F6 -59°; C4-C5-C7-C8 -116° | 0.26 |
| 4 | C1-C2-C3-C4 -119°; C2-C3-C4-C5 -177°; C3-C4-C5-F6 62°; C4-C5-C7-C8 120° | 0.35 |
| 5 | C1-C2-C3-C4 0°; C2-C3-C4-C5 -180°; C3-C4-C5-F6 -61°; C4-C5-C7-C8 118° | 0.35 |